Calculated enthalpies of homolysis (isolated molecules, 298.15 K, ±1.8 kJ/mol)

**O=CC(Cl)CCCO**

bond	radicals formed	enthalpy of homolysis (kJ/mol)
C-C	[CH]=O (formyl radical) + OCCC[CH]Cl	334
C-Cl	O=C[CH]CCCO + [Cl] (chlorine atom)	299
C-C	O=C[CH]Cl + [CH2]CCO	338
C-C	[CH2]C(Cl)C=O + [CH2]CO	380
C-C	[CH2]CC(Cl)C=O + [CH2]O	367
C-O	[CH2]CCC(Cl)C=O + [OH] (hydroxyl radical)	399
C-H	O=[C]C(Cl)CCCO + [H] (hydrogen atom)	379
C-H	O=C[C](Cl)CCCO + [H] (hydrogen atom)	360
C-H	O=CC(Cl)[CH]CCO + [H] (hydrogen atom)	413
C-H	O=CC(Cl)C[CH]CO + [H] (hydrogen atom)	414
C-H	O=CC(Cl)CC[CH]O + [H] (hydrogen atom)	392
O-H	[O]CCCC(Cl)C=O + [H] (hydrogen atom)	443

**O=CCC(Cl)C(F)F**

bond	radicals formed	enthalpy of homolysis (kJ/mol)
C-C	[CH]=O (formyl radical) + [CH2]C(Cl)C(F)F	348
C-C	[CH2]C=O + FC(F)[CH]Cl	343
C-Cl	O=CC[CH]C(F)F + [Cl] (chlorine atom)	345
C-C	O=CC[CH]Cl + F[CH]F	382
C-F	O=CCC(Cl)[CH]F + [F] (fluorine atom)	498
C-H	O=[C]CC(Cl)C(F)F + [H] (hydrogen atom)	378
C-H	O=C[CH]C(Cl)C(F)F + [H] (hydrogen atom)	394
C-H	O=CC[C](Cl)C(F)F + [H] (hydrogen atom)	409
C-H	O=CCC(Cl)[C](F)F + [H] (hydrogen atom)	425

**O=[N+]([O-])CC(Cl)CF**

bond	radicals formed	enthalpy of homolysis (kJ/mol)
C-C	[CH2][N+](=O)[O-] + FC[CH]Cl	364
C-Cl	O=[N+]([O-])C[CH]CF + [Cl] (chlorine atom)	345
C-C	O=[N+]([O-])C[CH]Cl + [CH2]F	372
C-F	[CH2]C(Cl)C[N+](=O)[O-] + [F] (fluorine atom)	465
C-H	O=[N+]([O-])[CH]C(Cl)CF + [H] (hydrogen atom)	414
C-H	O=[N+]([O-])C[C](Cl)CF + [H] (hydrogen atom)	403
C-H	O=[N+]([O-])CC(Cl)[CH]F + [H] (hydrogen atom)	417
C-N	O=[N+][O-] + [CH2]C(Cl)CF	250

**OC(Cl)CCl**

bond	radicals formed	enthalpy of homolysis (kJ/mol)
C-O	[OH] (hydroxyl radical) + Cl[CH]CCl	399
C-Cl	O[CH]CCl + [Cl] (chlorine atom)	339
C-C	O[CH]Cl + [CH2]Cl	359
C-Cl	[CH2]C(O)Cl + [Cl] (chlorine atom)	350
O-H	[O]C(Cl)CCl + [H] (hydrogen atom)	452
C-H	O[C](Cl)CCl + [H] (hydrogen atom)	400
C-H	OC(Cl)[CH]Cl + [H] (hydrogen atom)	410

**OCC(S)Cl**

bond	radicals formed	enthalpy of homolysis (kJ/mol)
C-O	[OH] (hydroxyl radical) + [CH2]C(S)Cl	401
C-C	[CH2]O + S[CH]Cl	345
C-S	OC[CH]Cl + [SH] (sulfanyl radical)	305
C-Cl	OC[CH]S + [Cl] (chlorine atom)	325
O-H	[O]CC(S)Cl + [H] (hydrogen atom)	450
C-H	O[CH]C(S)Cl + [H] (hydrogen atom)	396
C-H	OC[C](S)Cl + [H] (hydrogen atom)	394
S-H	OCC([S])Cl + [H] (hydrogen atom)	370

**OCC([SiH3])Cl**

bond	radicals formed	enthalpy of homolysis (kJ/mol)
C-O	[OH] (hydroxyl radical) + [CH2]C([SiH3])Cl	393
C-C	[CH2]O + [SiH3][CH]Cl	343
C-Si	OC[CH]Cl + [SiH3]	347
C-Cl	OC[CH][SiH3] + [Cl] (chlorine atom)	340
O-H	[O]CC([SiH3])Cl + [H] (hydrogen atom)	447
C-H	O[CH]C([SiH3])Cl + [H] (hydrogen atom)	389
C-H	OC[C]([SiH3])Cl + [H] (hydrogen atom)	394
Si-H	OCC([SiH2])Cl + [H] (hydrogen atom)	389

**OCCC(Cl)Cl**

bond	radicals formed	enthalpy of homolysis (kJ/mol)
C-O	[OH] (hydroxyl radical) + [CH2]CC(Cl)Cl	397
C-C	[CH2]O + [CH2]C(Cl)Cl	370
C-C	[CH2]CO + Cl[CH]Cl	371
C-Cl	OCC[CH]Cl + [Cl] (chlorine atom)	337
O-H	[O]CCC(Cl)Cl + [H] (hydrogen atom)	442
C-H	O[CH]CC(Cl)Cl + [H] (hydrogen atom)	398
C-H	OC[CH]C(Cl)Cl + [H] (hydrogen atom)	422
C-H	OCC[C](Cl)Cl + [H] (hydrogen atom)	401

**C#CC(F)COC**

bond	radicals formed	enthalpy of homolysis (kJ/mol)
C-C	[C]#C + COC[CH]F	513
C-F	C#C[CH]COC + [F] (fluorine atom)	417
C-C	C#C[CH]F + [CH2]OC	321
C-O	C#CC([CH2])F + C[O] (methoxy radical)	361
C-O	C#CC(F)C[O] + [CH3] (methyl radical)	352
C-H	[C]#CC(F)COC + [H] (hydrogen atom)	559
C-H	C#C[C](F)COC + [H] (hydrogen atom)	372
C-H	C#CC(F)[CH]OC + [H] (hydrogen atom)	394
C-H	C#CC(F)CO[CH2] + [H] (hydrogen atom)	405